Computed conformers of C[C@@H]1CC[C@@H](NC#N)[C@H](F)C1 (gas phase, atoms numbered as in the SMILES, hydrogens last, ±0.1 kcal/mol)

conformer: shape | relative energy (kcal/mol)
1: C4-C5-N6-C7 -58°; C1 on C2 equatorial; N6 on C5 equatorial; F10 on C9 equatorial | 0.00
2: C4-C5-N6-C7 55°; C1 on C2 equatorial; N6 on C5 equatorial; F10 on C9 equatorial | 0.11
3: C4-C5-N6-C7 -153°; C1 on C2 equatorial; N6 on C5 equatorial; F10 on C9 equatorial | 3.15
4: C4-C5-N6-C7 -157°; C1 on C2 equatorial; N6 on C5 equatorial; F10 on C9 equatorial | 3.57
5: C4-C5-N6-C7 -176°; C1 on C2 axial; N6 on C5 axial; F10 on C9 axial | 4.77